Conformers, computed (isolated molecules, atoms numbered as in the SMILES, hydrogens last, machine-learned potential, ±0.4 kJ/mol)

c1ccc(SCC2CCCCCCC2)cc1:

conformer	shape	ΔE (kJ/mol)
1	C3-C4-S5-C6 -120°; C4-S5-C6-C7 64°; S5-C6-C7-C8 66°	0.00
2	C3-C4-S5-C6 121°; C4-S5-C6-C7 -64°; S5-C6-C7-C8 -65°	2.92
3	C3-C4-S5-C6 57°; C4-S5-C6-C7 90°; S5-C6-C7-C8 -56°	4.03
4	C3-C4-S5-C6 -8°; C4-S5-C6-C7 -169°; S5-C6-C7-C8 71°	5.00
5	C3-C4-S5-C6 -131°; C4-S5-C6-C7 85°; S5-C6-C7-C8 59°	7.97

O=C1NC(=O)[C@H](c2ccncc2)[C@@H]1S:

conformer	shape	ΔE (kJ/mol)
1	C4-C6-C7-C8 155°; C6-C13-S14-H22 -166°	0.00
2	C4-C6-C7-C8 -50°; C6-C13-S14-H22 -174°	4.56
3	C4-C6-C7-C8 -28°; C6-C13-S14-H22 54°	6.02